Conformers of COc1ccccc1NS(=O)(=O)c1nn[nH]n1, calculated (gas phase, atoms numbered as in the SMILES, hydrogens last, from a machine-learned potential, ±0.4 kJ/mol)

| conformer | shape | ΔE (kJ/mol) |
| --- | --- | --- |
| 1 | C1-O2-C3-C4 -5°; C7-C8-N9-S10 49°; C8-N9-S10-O11 166°; N9-S10-C13-N14 48° | 0.00 |
| 2 | C1-O2-C3-C4 7°; C7-C8-N9-S10 -52°; C8-N9-S10-O11 59°; N9-S10-C13-N14 -50° | 0.04 |
| 3 | C1-O2-C3-C4 0°; C7-C8-N9-S10 -39°; C8-N9-S10-O11 60°; N9-S10-C13-N14 118° | 4.79 |
| 4 | C1-O2-C3-C4 2°; C7-C8-N9-S10 -43°; C8-N9-S10-O11 59°; N9-S10-C13-N14 132° | 4.81 |
| 5 | C1-O2-C3-C4 -12°; C7-C8-N9-S10 123°; C8-N9-S10-O11 -147°; N9-S10-C13-N14 48° | 16.43 |